## Conformers (calculated, isolated molecules, atoms numbered as in the SMILES, hydrogens last, ±0.4 kJ/mol)

### CS[C@H]1CC[C@H](CCO)CC[C@@H]2[C@@H]1CCN[C@H]2C

conformer: shape | energy above the lowest (kJ/mol)
1: C1-S2-C3-C4 -56°; C5-C6-C7-C8 75°; C6-C7-C8-O9 63°; C7-C8-O9-H32 64°; C11 on C12 equatorial; C3 on C13 equatorial; C18 on C17 equatorial | 0.0
2: C1-S2-C3-C4 77°; C5-C6-C7-C8 177°; C6-C7-C8-O9 -175°; C7-C8-O9-H32 59°; C11 on C12 equatorial; C3 on C13 equatorial; C18 on C17 equatorial | 1.0
3: C1-S2-C3-C4 76°; C5-C6-C7-C8 75°; C6-C7-C8-O9 -177°; C7-C8-O9-H32 -59°; C11 on C12 equatorial; C3 on C13 equatorial; C18 on C17 equatorial | 1.3
4: C1-S2-C3-C4 77°; C5-C6-C7-C8 177°; C6-C7-C8-O9 -170°; C7-C8-O9-H32 -62°; C11 on C12 equatorial; C3 on C13 equatorial; C18 on C17 equatorial | 1.7
5: C1-S2-C3-C4 -57°; C5-C6-C7-C8 55°; C6-C7-C8-O9 57°; C7-C8-O9-H32 177°; C11 on C12 equatorial; C3 on C13 equatorial; C18 on C17 equatorial | 8.6

### CS[C@H]1CC[C@@H](CCO)CC[C@H]2[C@H]1CCN[C@H]2C

1: C1-S2-C3-C4 166°; C5-C6-C7-C8 -74°; C6-C7-C8-O9 175°; C7-C8-O9-H32 179°; C11 on C12 equatorial; C3 on C13 equatorial; C18 on C17 axial | 0.0
2: C1-S2-C3-C4 170°; C5-C6-C7-C8 -162°; C6-C7-C8-O9 62°; C7-C8-O9-H32 179°; C11 on C12 equatorial; C3 on C13 equatorial; C18 on C17 axial | 1.6
3: C1-S2-C3-C4 74°; C5-C6-C7-C8 -84°; C6-C7-C8-O9 59°; C7-C8-O9-H32 71°; C11 on C12 equatorial; C3 on C13 equatorial; C18 on C17 axial | 3.8
4: C1-S2-C3-C4 168°; C5-C6-C7-C8 76°; C6-C7-C8-O9 -58°; C7-C8-O9-H32 -178°; C11 on C12 equatorial; C3 on C13 equatorial; C18 on C17 axial | 4.0
5: C1-S2-C3-C4 171°; C5-C6-C7-C8 -56°; C6-C7-C8-O9 -171°; C7-C8-O9-H32 -176°; C11 on C12 equatorial; C3 on C13 equatorial; C18 on C17 axial | 4.0

### CS[C@H]1CC[C@](CN)(S(C)(=O)=O)[C@H]2OCC[C@H]21

1: C1-S2-C3-C4 82°; C5-C6-C7-N8 166°; C6-C7-N8-H28 167°; C5-C6-S9-C10 166°; S2 on C3 axial; C7 on C6 equatorial; S9 on C6 axial; O14 on C13 axial; C16 on C17 equatorial; hydrogen bond N8-H···O14 2.26 Å | 0.0
2: C1-S2-C3-C4 174°; C5-C6-C7-N8 -45°; C6-C7-N8-H28 -50°; C5-C6-S9-C10 -177°; S2 on C3 equatorial; C7 on C6 axial; S9 on C6 equatorial; O14 on C13 equatorial; C16 on C17 axial; hydrogen bond N8-H···O12 2.17 Å | 4.2
3: C1-S2-C3-C4 83°; C5-C6-C7-N8 -55°; C6-C7-N8-H28 89°; C5-C6-S9-C10 43°; S2 on C3 axial; C7 on C6 equatorial; S9 on C6 axial; O14 on C13 axial; C16 on C17 equatorial | 6.5
4: C1-S2-C3-C4 81°; C5-C6-C7-N8 -56°; C6-C7-N8-H28 -39°; C5-C6-S9-C10 162°; S2 on C3 axial; C7 on C6 equatorial; S9 on C6 axial; O14 on C13 axial; C16 on C17 equatorial; hydrogen bond N8-H···O11 2.24 Å | 7.6
5: C1-S2-C3-C4 -46°; C5-C6-C7-N8 -44°; C6-C7-N8-H28 -51°; C5-C6-S9-C10 -176°; S2 on C3 equatorial; C7 on C6 axial; S9 on C6 equatorial; O14 on C13 equatorial; C16 on C17 axial; hydrogen bond N8-H···O12 2.18 Å | 10.4

### CS[C@H]1CC[C@@](CN)(S(C)(=O)=O)[C@H]2OCC[C@H]21

1: C1-S2-C3-C4 83°; C5-C6-C7-N8 41°; C6-C7-N8-H28 56°; C5-C6-S9-C10 50°; S2 on C3 axial; C7 on C6 axial; S9 on C6 equatorial; O14 on C13 axial; C16 on C17 equatorial; hydrogen bond N8-H···O12 2.21 Å | 0.0
2: C1-S2-C3-C4 64°; C5-C6-C7-N8 29°; C6-C7-N8-H28 70°; C5-C6-S9-C10 47°; hydrogen bond N8-H···O12 2.25 Å | 12.6
3: C1-S2-C3-C4 -46°; C5-C6-C7-N8 -168°; C6-C7-N8-H28 178°; C5-C6-S9-C10 56°; S2 on C3 axial; C7 on C6 axial; S9 on C6 equatorial; O14 on C13 axial; C16 on C17 equatorial; hydrogen bond N8-H···O11 2.25 Å | 14.8
4: C1-S2-C3-C4 70°; C5-C6-C7-N8 -179°; C6-C7-N8-H28 54°; C5-C6-S9-C10 -172° | 15.3